**Computed conformers of C=C[C@H](C#N)C[C@H](C=C)[S@@](C)=O (gas phase, atoms numbered as in the SMILES, hydrogens last, ±0.1 kcal/mol)**

conformer: shape | ΔE (kcal/mol)
1: C1-C2-C3-C4 4°; C2-C3-C6-C7 -175°; C3-C6-C7-C8 -159°; C6-C7-C8-C9 126°; C6-C7-S10-C11 -160° | 0.00
2: C1-C2-C3-C4 5°; C2-C3-C6-C7 -173°; C3-C6-C7-C8 -158°; C6-C7-C8-C9 -33°; C6-C7-S10-C11 -169° | 1.05
3: C1-C2-C3-C4 -126°; C2-C3-C6-C7 -177°; C3-C6-C7-C8 -158°; C6-C7-C8-C9 -34°; C6-C7-S10-C11 -170° | 1.64
4: C1-C2-C3-C4 -122°; C2-C3-C6-C7 -164°; C3-C6-C7-C8 -65°; C6-C7-C8-C9 130°; C6-C7-S10-C11 -164° | 2.46
5: C1-C2-C3-C4 -125°; C2-C3-C6-C7 -67°; C3-C6-C7-C8 -76°; C6-C7-C8-C9 -5°; C6-C7-S10-C11 67° | 2.55